Conformers of N#CC[C@@H]1COC(=O)[C@@H]1C(=O)O (computed, gas phase, atoms numbered as in the SMILES, hydrogens last, ±0.1 kcal/mol)

conformer	shape	ΔE (kcal/mol)
1	C2-C3-C4-C5 -63°; C7-C9-C10-O11 -155°; C9-C10-O12-H19 -9°; hydrogen bond O12-H···O8 1.80 Å	0.00
2	C2-C3-C4-C5 61°; C7-C9-C10-O11 -157°; C9-C10-O12-H19 -9°; hydrogen bond O12-H···O8 1.80 Å	1.19
3	C2-C3-C4-C5 177°; C7-C9-C10-O11 -81°; C9-C10-O12-H19 -177°	2.06
4	C2-C3-C4-C5 -62°; C7-C9-C10-O11 -77°; C9-C10-O12-H19 -176°	2.35
5	C2-C3-C4-C5 -64°; C7-C9-C10-O11 -78°; C9-C10-O12-H19 -176°	2.57